## Bond dissociation enthalpies (computed, gas phase, 298.15 K, machine-learned potential, ±2 kJ/mol)

### CCC#CCN(C)C

bond: radicals formed, bond dissociation enthalpy (kJ/mol)
- C-C: [CH2]C + [C]#CCN(C)C, 515.5
- C-C: [C]#CCC + [CH2]N(C)C, 483.3
- C-H: [CH2]CC#CCN(C)C + [H], 427.9
- C-H: [CH2]N(C)CC#CCC + [H], 391.1
- C-H: C[CH]C#CCN(C)C + [H], 369.5
- C-H: CCC#C[CH]N(C)C + [H], 342.2
- C-N: CCC#CC[N]C + [CH3], 336.6
- C-C: [CH3] + [CH2]C#CCN(C)C, 328.4
- C-N: [CH2]C#CCC + C[N]C, 282.8

### CC(=O)OC(CF)c1ccccc1

- C-H: CC(=O)OC(CF)c1[c]cccc1 + [H], 473.4
- C-H: CC(=O)OC(CF)c1cc[c]cc1 + [H], 472.8
- C-F: [CH2]C(OC(C)=O)c1ccccc1 + [F], 472.6
- C-H: CC(=O)OC(CF)c1c[c]ccc1 + [H], 472.5
- C-O: C[C]=O + [O]C(CF)c1ccccc1, 425.0
- C-C: CC(=O)O[CH]CF + [c]1ccccc1, 423.0
- C-H: CC(=O)OC([CH]F)c1ccccc1 + [H], 421.4
- C-H: [CH2]C(=O)OC(CF)c1ccccc1 + [H], 412.6
- C-C: [CH3] + O=[C]OC(CF)c1ccccc1, 396.0
- C-H: CC(=O)O[C](CF)c1ccccc1 + [H], 382.5
- C-C: CC(=O)O[CH]c1ccccc1 + [CH2]F, 328.8
- C-O: CC([O])=O + FC[CH]c1ccccc1, 327.4

### C=CCCCCc1ccc([N+](=O)[O-])cc1

- C-H: C=CCCCCc1c[c]c([N+](=O)[O-])cc1 + [H], 482.3
- C-H: C=CCCCCc1[c]cc([N+](=O)[O-])cc1 + [H], 474.0
- C-H: [CH]=CCCCCc1ccc([N+](=O)[O-])cc1 + [H], 464.6
- C-H: C=[C]CCCCc1ccc([N+](=O)[O-])cc1 + [H], 451.0
- C-C: [CH2]CCCC=C + O=[N+]([O-])c1cc[c]cc1, 436.1
- C-C: [CH]=C + [CH2]CCCc1ccc([N+](=O)[O-])cc1, 420.5
- C-H: C=CCC[CH]Cc1ccc([N+](=O)[O-])cc1 + [H], 415.1
- C-H: C=CC[CH]CCc1ccc([N+](=O)[O-])cc1 + [H], 413.6
- C-C: [CH2]CC=C + [CH2]Cc1ccc([N+](=O)[O-])cc1, 376.8
- C-H: C=CCCC[CH]c1ccc([N+](=O)[O-])cc1 + [H], 368.0
- C-H: C=C[CH]CCCc1ccc([N+](=O)[O-])cc1 + [H], 355.8
- C-C: [CH2]CCC=C + [CH2]c1ccc([N+](=O)[O-])cc1, 322.9
- C-C: [CH2]C=C + [CH2]CCc1ccc([N+](=O)[O-])cc1, 313.3
- C-N: C=CCCCCc1cc[c]cc1 + O=[N+][O-], 311.6

### CC(C)C1CCC1P(C)C

- C-H: [CH2]C(C)C1CCC1P(C)C + [H], 425.5
- C-H: CC(C)C1[CH]CC1P(C)C + [H], 418.4
- C-H: CC(C)C1C[CH]C1P(C)C + [H], 411.6
- C-H: [CH2]P(C)C1CCC1C(C)C + [H], 409.6
- C-H: CC(C)[C]1CCC1P(C)C + [H], 407.5
- C-H: C[C](C)C1CCC1P(C)C + [H], 402.3
- C-H: CC(C)C1CC[C]1P(C)C + [H], 396.7
- C-C: C[CH]C + CP(C)C1[CH]CC1, 367.8
- C-C: [CH3] + C[CH]C1CCC1P(C)C, 366.7
- C-P: CC(C)C1[CH]CC1 + C[P]C, 307.5
- C-P: C[P]C1CCC1C(C)C + [CH3], 307.3